**Heats of reaction (computed, gas phase, 298.15 K, ±3 kJ/mol)**

reaction: heat of reaction (kJ/mol) | ΔG (kJ/mol) | log10 K
CP(C)N1CC1CC#N + methane (C) → acetonitrile (CC#N) + CC1CN1P(C)C: 7 | 1 | -0.2
CP(C)N1CC1CC#N + methane (C) → hydrogen cyanide (C#N) + CCC1CN1P(C)C: 38 | 36 | -6.4
CP(C)N1CC1CC#N + chlorine (ClCl) → CP(C)N1CC1(Cl)CC#N + hydrogen chloride (Cl): -117 | -114 | 19.9
CP(C)N1CC1CC#N + chlorine (ClCl) → CP(CCl)N1CC1CC#N + hydrogen chloride (Cl): -107 | -104 | 18.3
CP(C)N1CC1CC#N + water (O) → CP(C)N1CC1CC(N)=O: -78 | -29 | 5.1